**Calculated vibrations (gas phase, harmonic)**

CCC[C@H](CCN)CO[C@@]1(C#Cc2cnsc2)NCC[C@H]1OC, C17H27N3O2S

Frequencies (harmonic, cm-1): 17, 34, 44, 46, 47, 58, 71, 74, 89, 102, 106, 119, 123, 136, 164, 169, 180, 217, 223, 242, 249, 264, 273, 282, 297, 312, 364, 372, 429, 450, 457, 485, 492, 507, 512, 535, 565, 597, 618, 641, 646, 676, 727, 749, 768, 799, 803, 839, 843, 877, 878, 886, 888, 919, 951, 960, 963, 974, 981, 996, 1028, 1040, 1060, 1062, 1068, 1075, 1093, 1101, 1111, 1128, 1144, 1150, 1172, 1175, 1177, 1189, 1195, 1204, 1220, 1248, 1259, 1263, 1271, 1273, 1294, 1311, 1316, 1329, 1341, 1346, 1361, 1367, 1372, 1385, 1397, 1398, 1403, 1410, 1414, 1417, 1427, 1466, 1480, 1486, 1492, 1496, 1496, 1502, 1507, 1508, 1516, 1517, 1535, 1539, 1564, 1663, 2288, 2974, 2996, 3004, 3011, 3020, 3021, 3021, 3023, 3033, 3040, 3054, 3064, 3069, 3074, 3076, 3076, 3088, 3107, 3112, 3112, 3138, 3139, 3167, 3249, 3488, 3573, 3601
Zero-point energy: 269.4 kcal/mol
Entropy at 298.15 K (vibrations below 60 cm^-1 counted as 60): 713.2 J/(mol K)
Rotational constants (GHz): 0.306, 0.138, 0.110

CCC[C@H](CCN)CO[C@@]1(C#Cc2cnsc2)NCC[C@@H]1OC, C17H27N3O2S

Frequencies (harmonic, cm-1): 17, 21, 23, 37, 40, 54, 58, 72, 97, 109, 120, 135, 140, 152, 158, 171, 187, 210, 246, 255, 263, 269, 279, 305, 323, 364, 372, 386, 403, 432, 461, 480, 495, 507, 516, 543, 591, 608, 623, 644, 702, 706, 742, 778, 793, 802, 806, 839, 841, 870, 874, 893, 902, 916, 929, 933, 947, 964, 975, 987, 996, 1024, 1038, 1054, 1066, 1073, 1080, 1098, 1117, 1121, 1137, 1159, 1165, 1168, 1186, 1197, 1203, 1211, 1219, 1247, 1248, 1258, 1272, 1275, 1295, 1303, 1308, 1319, 1321, 1343, 1360, 1364, 1367, 1383, 1400, 1404, 1406, 1408, 1418, 1422, 1433, 1450, 1480, 1483, 1488, 1493, 1500, 1502, 1510, 1515, 1518, 1520, 1527, 1542, 1568, 1658, 2302, 2988, 2990, 3006, 3006, 3009, 3022, 3032, 3036, 3042, 3048, 3062, 3063, 3071, 3074, 3077, 3081, 3083, 3105, 3106, 3113, 3138, 3139, 3193, 3249, 3487, 3562, 3569
Zero-point energy: 269.7 kcal/mol
Entropy at 298.15 K (vibrations below 60 cm^-1 counted as 60): 705.2 J/(mol K)
Rotational constants (GHz): 0.264, 0.154, 0.109

CCC[C@H](CCl)N1CSCCC[C@@H]1NC(C)=O, C12H23ClN2OS

Frequencies (harmonic, cm-1): 30, 33, 46, 52, 75, 79, 89, 98, 115, 153, 168, 212, 218, 220, 232, 254, 267, 291, 330, 344, 367, 396, 439, 448, 461, 513, 529, 553, 624, 639, 655, 683, 707, 712, 752, 774, 814, 861, 888, 914, 918, 930, 947, 964, 988, 1008, 1020, 1060, 1063, 1072, 1094, 1106, 1113, 1131, 1148, 1166, 1168, 1226, 1236, 1247, 1258, 1263, 1281, 1307, 1315, 1318, 1331, 1335, 1341, 1360, 1370, 1383, 1399, 1403, 1408, 1417, 1419, 1433, 1465, 1468, 1473, 1480, 1486, 1488, 1490, 1494, 1501, 1508, 1515, 1531, 1736, 3003, 3020, 3026, 3033, 3034, 3036, 3037, 3040, 3057, 3067, 3068, 3076, 3087, 3093, 3098, 3100, 3110, 3117, 3144, 3146, 3148, 3155, 3639
Zero-point energy: 218.7 kcal/mol
Entropy at 298.15 K (vibrations below 60 cm^-1 counted as 60): 603.9 J/(mol K)
Rotational constants (GHz): 0.392, 0.312, 0.198

CCC[C@H](O)[C@H](N)[C@](O)(Br)c1ccn(C(F)(F)F)c1, C11H16BrF3N2O2

Frequencies (harmonic, cm-1): 23, 26, 35, 60, 80, 84, 97, 117, 121, 154, 170, 194, 234, 251, 255, 267, 291, 314, 319, 334, 375, 391, 402, 431, 442, 470, 498, 545, 564, 582, 622, 656, 678, 712, 713, 755, 766, 804, 806, 815, 854, 871, 878, 913, 924, 962, 975, 1007, 1061, 1065, 1088, 1102, 1111, 1122, 1137, 1162, 1192, 1205, 1218, 1250, 1250, 1256, 1280, 1289, 1308, 1333, 1362, 1370, 1375, 1397, 1403, 1418, 1420, 1442, 1446, 1475, 1482, 1502, 1508, 1517, 1536, 1633, 1660, 3022, 3026, 3032, 3033, 3040, 3072, 3088, 3108, 3115, 3257, 3287, 3293, 3490, 3505, 3596, 3758
Zero-point energy: 172.9 kcal/mol
Entropy at 298.15 K (vibrations below 60 cm^-1 counted as 60): 607.0 J/(mol K)
Rotational constants (GHz): 0.399, 0.206, 0.175

CCC[C@H](O)[C@H](N)[C@@](O)(Br)c1ccn(C(F)(F)F)c1, C11H16BrF3N2O2

Frequencies (harmonic, cm-1): 20, 25, 44, 48, 84, 90, 97, 109, 124, 126, 180, 196, 247, 252, 276, 287, 294, 311, 350, 370, 378, 405, 416, 423, 444, 452, 495, 509, 546, 565, 616, 654, 658, 712, 724, 737, 757, 766, 785, 823, 874, 882, 896, 912, 935, 962, 984, 1024, 1029, 1044, 1094, 1097, 1104, 1112, 1124, 1161, 1180, 1216, 1239, 1244, 1252, 1256, 1290, 1293, 1308, 1339, 1348, 1370, 1385, 1392, 1396, 1402, 1419, 1436, 1442, 1471, 1488, 1497, 1508, 1517, 1536, 1618, 1649, 3014, 3022, 3034, 3042, 3048, 3073, 3096, 3115, 3120, 3261, 3289, 3297, 3505, 3585, 3609, 3804
Zero-point energy: 173.0 kcal/mol
Entropy at 298.15 K (vibrations below 60 cm^-1 counted as 60): 607.1 J/(mol K)
Rotational constants (GHz): 0.315, 0.212, 0.143

CCC[C@H](O)[C@@H](N)[C@@](O)(Br)c1ccn(C(F)(F)F)c1, C11H16BrF3N2O2

Frequencies (harmonic, cm-1): 19, 26, 32, 64, 71, 97, 100, 117, 133, 155, 167, 193, 243, 253, 262, 266, 301, 326, 332, 349, 365, 404, 421, 436, 454, 490, 505, 533, 564, 589, 620, 656, 664, 678, 715, 764, 767, 773, 802, 812, 846, 883, 889, 904, 927, 962, 979, 1007, 1040, 1079, 1082, 1101, 1105, 1111, 1136, 1173, 1190, 1211, 1218, 1240, 1245, 1252, 1281, 1290, 1318, 1324, 1366, 1378, 1392, 1393, 1398, 1414, 1422, 1435, 1445, 1469, 1494, 1503, 1512, 1518, 1535, 1612, 1662, 3029, 3032, 3035, 3050, 3058, 3068, 3086, 3105, 3114, 3260, 3288, 3292, 3500, 3549, 3596, 3763
Zero-point energy: 173.1 kcal/mol
Entropy at 298.15 K (vibrations below 60 cm^-1 counted as 60): 603.9 J/(mol K)
Rotational constants (GHz): 0.417, 0.192, 0.155